Computed geometry and vibrations (gas phase, Å, at the energy minimum):

**COCC(=O)O/N=C/C#N, C5H6N2O3**

16
COCC(=O)O/N=C/C#N
O -1.9493 1.2977 0.1685
N 4.9579 0.0663 0.0569
C 3.9408 -0.4454 0.2630
H -3.6561 1.3953 -0.9013
O 0.5590 -1.3292 0.7018
H -2.1895 1.2064 -1.8861
C 2.7191 -1.1404 0.5312
H 2.7502 -2.1824 0.8270
O -1.6348 -1.3512 0.8488
H -0.0782 1.3279 0.9152
C -2.6954 0.8958 -0.9675
H -0.1585 0.8600 -0.7762
C -0.6651 0.7678 0.1899
H -2.8505 -0.1830 -0.9791
C -0.6749 -0.6958 0.6025
N 1.6254 -0.4897 0.4054

Vibrational wavenumbers, cm⁻¹: 61, 81, 87, 126, 147, 182, 222, 234, 311, 345, 436, 468, 495, 539, 615, 683, 849, 932, 972, 1009, 1039, 1054, 1151, 1184, 1192, 1244, 1324, 1347, 1404, 1456, 1485, 1500, 1521, 1635, 1871, 2290, 3013, 3024, 3094, 3117, 3158, 3171
Zero-point energy: 71.6 kcal/mol
Entropy at 298.15 K (vibrations below 60 cm^-1 counted as 60): 426.4 J/(mol K)
Rotational constants (GHz): 3.316, 0.562, 0.497

**COCC(=O)O/N=C\C#N, C5H6N2O3**

16
COCC(=O)O/N=C\C#N
C 0.7579 -0.7287 0.7950
N -1.0619 0.6232 -2.0198
O 0.4782 -1.5425 1.8845
C -0.4590 -0.4640 -0.0721
C -0.6108 1.3076 -3.0026
H 1.5015 -1.2313 0.1778
C 0.7621 1.6889 -3.1758
O -0.0298 0.3060 -1.1458
H 1.1757 0.2402 1.0936
O -1.5740 -0.8291 0.0989
H -1.2286 -0.5769 2.5740
C -0.2334 -0.8688 2.9090
N 1.8588 2.0164 -3.3480
H 0.3185 0.0163 3.2388
H -0.3204 -1.5650 3.7366
H -1.3350 1.6078 -3.7440

Vibrational wavenumbers, cm⁻¹: 25, 57, 83, 115, 139, 163, 222, 285, 306, 340, 389, 469, 554, 598, 654, 777, 874, 920, 943, 984, 1025, 1042, 1110, 1183, 1193, 1246, 1321, 1330, 1408, 1467, 1488, 1500, 1522, 1641, 1880, 2280, 3006, 3012, 3094, 3106, 3157, 3226
Zero-point energy: 71.7 kcal/mol
Entropy at 298.15 K (vibrations below 60 cm^-1 counted as 60): 428.5 J/(mol K)
Rotational constants (GHz): 3.344, 0.616, 0.540